Reaction energies, computed (isolated molecules, 298.15 K, from a machine-learned potential, ±0.6 kcal/mol):

| reaction | type | reaction enthalpy (kcal/mol) |
| --- | --- | --- |
| CC(=O)ONCCC#N + methane, C -> acetonitrile, CC#N + CCNOC(C)=O | exchange of groups with methane | 1.7 |
| C#Cn1nnc(Br)c1Br + hydrogen, [H][H] -> C=Cn1nnc(Br)c1Br | hydrogenation of the C#C bond to C=C | -53.7 |